Bonds broken and formed, calculated (isolated molecules, 298.15 K, bond dissociation enthalpies in kcal/mol, ±0.5 kcal/mol):

NCOc1cccc(Cl)c1 + F -> NCF + Oc1cccc(Cl)c1
Broken: C-O in NCOc1cccc(Cl)c1 66.2, F-H in F 136.3
Formed: C-F in NCF 113.6, O-H in Oc1cccc(Cl)c1 88.5
ΔH = 202.5 - 202.1 = 0.4 kcal/mol